# Reaction enthalpies from bond strengths, calculated (isolated molecules, 298.15 K, bond dissociation enthalpies in kJ/mol, machine-learned potential, ±2 kJ/mol)

COC(=O)C=CC1CC1 + [H][H] → O=CC=CC1CC1 + CO: ΔH 36.3 kJ/mol
  broken: C-O in COC(=O)C=CC1CC1 416.7, H-H in [H][H] 435.4
  formed: C-H in O=CC=CC1CC1 377.7, O-H in CO 438.1